Conformers (computed, gas phase, atoms numbered as in the SMILES, hydrogens last, from a machine-learned potential, ±0.004 eV)

COC(=O)CC(N)(C#N)C#N

| conformer | shape | ΔE (eV) |
| --- | --- | --- |
| 1 | C1-O2-C3-O4 -1°; O2-C3-C5-C6 162°; C3-C5-C6-N7 65°; C5-C6-N7-H17 177°; hydrogen bond N7-H···O4 2.14 Å | 0.000 |
| 2 | C1-O2-C3-O4 -3°; O2-C3-C5-C6 -28°; C3-C5-C6-N7 73°; C5-C6-N7-H17 -65° | 0.096 |
| 3 | C1-O2-C3-O4 -1°; O2-C3-C5-C6 163°; C3-C5-C6-N7 61°; C5-C6-N7-H17 66°; hydrogen bond N7-H···O4 2.17 Å | 0.108 |
| 4 | C1-O2-C3-O4 0°; O2-C3-C5-C6 -179°; C3-C5-C6-N7 178°; C5-C6-N7-H17 66° | 0.118 |
| 5 | C1-O2-C3-O4 -4°; O2-C3-C5-C6 -69°; C3-C5-C6-N7 -45°; C5-C6-N7-H17 -175° | 0.134 |

COC(=O)C[C@@](N)(C#N)CCl

| conformer | shape | ΔE (eV) |
| --- | --- | --- |
| 1 | C1-O2-C3-O4 -3°; O2-C3-C5-C6 -109°; C3-C5-C6-N7 50°; C5-C6-N7-H17 62°; C5-C6-C10-Cl11 180° | 0.000 |
| 2 | C1-O2-C3-O4 1°; O2-C3-C5-C6 -158°; C3-C5-C6-N7 -65°; C5-C6-N7-H17 178°; C5-C6-C10-Cl11 58°; hydrogen bond N7-H···O4 2.14 Å | 0.006 |
| 3 | C1-O2-C3-O4 1°; O2-C3-C5-C6 -161°; C3-C5-C6-N7 -60°; C5-C6-N7-H17 52°; C5-C6-C10-Cl11 64°; hydrogen bond N7-H···O4 2.19 Å | 0.008 |
| 4 | C1-O2-C3-O4 0°; O2-C3-C5-C6 140°; C3-C5-C6-N7 -173°; C5-C6-N7-H17 67°; C5-C6-C10-Cl11 178° | 0.011 |
| 5 | C1-O2-C3-O4 0°; O2-C3-C5-C6 175°; C3-C5-C6-N7 -176°; C5-C6-N7-H17 -70°; C5-C6-C10-Cl11 61° | 0.035 |

COC(=O)C[C@@](N)(C#N)OC

| conformer | shape | ΔE (eV) |
| --- | --- | --- |
| 1 | C1-O2-C3-O4 0°; O2-C3-C5-C6 147°; C3-C5-C6-N7 65°; C5-C6-N7-H17 176°; C5-C6-O10-C11 179°; hydrogen bond N7-H···O4 2.12 Å | 0.000 |
| 2 | C1-O2-C3-O4 1°; O2-C3-C5-C6 119°; C3-C5-C6-N7 69°; C5-C6-N7-H17 -53°; C5-C6-O10-C11 -63°; hydrogen bond N7-H···O4 2.17 Å | 0.031 |
| 3 | C1-O2-C3-O4 1°; O2-C3-C5-C6 -153°; C3-C5-C6-N7 -63°; C5-C6-N7-H17 167°; C5-C6-O10-C11 176°; hydrogen bond N7-H···O4 2.09 Å | 0.046 |
| 4 | C1-O2-C3-O4 0°; O2-C3-C5-C6 -164°; C3-C5-C6-N7 -60°; C5-C6-N7-H17 -55°; C5-C6-O10-C11 -174°; hydrogen bond N7-H···O4 2.25 Å | 0.065 |
| 5 | C1-O2-C3-O4 -1°; O2-C3-C5-C6 -132°; C3-C5-C6-N7 -68°; C5-C6-N7-H17 168°; C5-C6-O10-C11 61°; hydrogen bond N7-H···O4 2.12 Å | 0.089 |

COC(=O)C[C@@](N)(C#N)c1ccc(OC)cc1

| conformer | shape | ΔE (eV) |
| --- | --- | --- |
| 1 | C1-O2-C3-O4 1°; O2-C3-C5-C6 -167°; C3-C5-C6-N7 -61°; C5-C6-N7-H23 64°; C5-C6-C10-C11 -100°; hydrogen bond N7-H···O4 2.16 Å | 0.000 |
| 2 | C1-O2-C3-O4 0°; O2-C3-C5-C6 -162°; C3-C5-C6-N7 -63°; C5-C6-N7-H23 63°; C5-C6-C10-C11 82°; hydrogen bond N7-H···O4 2.15 Å | 0.007 |
| 3 | C1-O2-C3-O4 3°; O2-C3-C5-C6 41°; C3-C5-C6-N7 -75°; C5-C6-N7-H23 61°; C5-C6-C10-C11 86° | 0.087 |
| 4 | C1-O2-C3-O4 0°; O2-C3-C5-C6 136°; C3-C5-C6-N7 69°; C5-C6-N7-H23 -174°; C5-C6-C10-C11 96°; hydrogen bond N7-H···O4 2.13 Å | 0.099 |
| 5 | C1-O2-C3-O4 1°; O2-C3-C5-C6 -167°; C3-C5-C6-N7 180°; C5-C6-N7-H23 -177°; C5-C6-C10-C11 -107° | 0.104 |

COC(=O)C[C@@](N)(F)C#N

| conformer | shape | ΔE (eV) |
| --- | --- | --- |
| 1 | C1-O2-C3-O4 1°; O2-C3-C5-C6 -152°; C3-C5-C6-N7 -61°; C5-C6-N7-H16 -180°; hydrogen bond N7-H···O4 2.09 Å | 0.000 |
| 2 | C1-O2-C3-O4 1°; O2-C3-C5-C6 54°; C3-C5-C6-N7 -73°; C5-C6-N7-H16 180° | 0.092 |
| 3 | C1-O2-C3-O4 0°; O2-C3-C5-C6 145°; C3-C5-C6-N7 65°; C5-C6-N7-H16 -47°; hydrogen bond N7-H···O4 2.10 Å | 0.095 |
| 4 | C1-O2-C3-O4 3°; O2-C3-C5-C6 72°; C3-C5-C6-N7 48°; C5-C6-N7-H16 176° | 0.105 |
| 5 | C1-O2-C3-O4 -2°; O2-C3-C5-C6 -106°; C3-C5-C6-N7 55°; C5-C6-N7-H16 179° | 0.140 |

COC(=O)CC(N)(N)C#N

| conformer | shape | ΔE (eV) |
| --- | --- | --- |
| 1 | C1-O2-C3-O4 1°; O2-C3-C5-C6 -158°; C3-C5-C6-N7 178°; C5-C6-N7-H16 61°; C5-C6-N8-H18 179°; hydrogen bond N8-H···O4 2.14 Å | 0.000 |
| 2 | C1-O2-C3-O4 0°; O2-C3-C5-C6 179°; C3-C5-C6-N7 -65°; C5-C6-N7-H16 -173°; C5-C6-N8-H18 -69°; hydrogen bond N7-H···O4 2.29 Å; hydrogen bond N8-H···O4 2.28 Å | 0.000 |
| 3 | C1-O2-C3-O4 2°; O2-C3-C5-C6 116°; C3-C5-C6-N7 -55°; C5-C6-N7-H16 177°; C5-C6-N8-H18 70°; hydrogen bond N8-H···O4 2.22 Å | 0.015 |
| 4 | C1-O2-C3-O4 1°; O2-C3-C5-C6 122°; C3-C5-C6-N7 69°; C5-C6-N7-H16 -57°; C5-C6-N8-H18 180°; hydrogen bond N7-H···O4 2.17 Å | 0.036 |
| 5 | C1-O2-C3-O4 1°; O2-C3-C5-C6 -159°; C3-C5-C6-N7 178°; C5-C6-N7-H16 -72°; C5-C6-N8-H18 177°; hydrogen bond N8-H···O4 2.14 Å | 0.058 |